Electron affinities of radicals, computed (isolated molecules, 298.15 K, ±2 kJ/mol):

radical,anion,electron affinity (kJ/mol)
C=CC(C[NH])CC(C=C)CC#N,C=CC(C[NH-])CC(C=C)CC#N,135.5
C=CC([CH]C#N)CC(C=C)CN,C=CC([CH-]C#N)CC(C=C)CN,173.4
C=CC(C[NH])CC(C=C)CF,C=CC(C[NH-])CC(C=C)CF,106.5
C=CC(C[NH])CC(C=C)[N+](=O)[O-],C=CC(C[NH-])CC(C=C)[N+](=O)[O-],128.8
C=CC(C[NH])CC(C=C)c1ccncc1,C=CC(C[NH-])CC(C=C)c1ccncc1,130.9
C=CC(C[O])CC(C=C)C1CO1,C=CC(C[O-])CC(C=C)C1CO1,216.4
C=CC(C[O])CC(C=C)CC(C)=O,C=CC(C[O-])CC(C=C)CC(C)=O,229.2
C=CC([CH]C(C)=O)CC(C=C)CO,C=CC([CH-]C(C)=O)CC(C=C)CO,239.8
[CH2]C(=O)CC(C=C)CC(C=C)CO,C=CC(CO)CC(C=C)CC([CH2-])=O,209.4